Reaction enthalpies from bond strengths, computed (isolated molecules, 298.15 K, bond dissociation enthalpies in kJ/mol, ±2 kJ/mol):

CSC(C)C + F -> CF + CCSC
Broken: C-C in CSC(C)C 345.2, F-H in F 570.3
Formed: C-F in CF 461.5, C-H in CCSC 387.2
ΔH = 915.5 - 848.7 = 66.8 kJ/mol

CSC(C)CC(=O)O + CCl -> COC(=O)CC(C)SC + Cl
Broken: O-H in CSC(C)CC(=O)O 459.6, C-Cl in CCl 349.7
Formed: O-C in COC(=O)CC(C)SC 367.9, H-Cl in Cl 431.1
ΔH = 809.3 - 799.0 = 10.3 kJ/mol

CSC(C)CC(C)C + Br -> CSC(C)CBr + CCC
Broken: C-C in CSC(C)CC(C)C 361.5, Br-H in Br 364.7
Formed: C-Br in CSC(C)CBr 296.0, C-H in CCC 411.8
ΔH = 726.2 - 707.8 = 18.4 kJ/mol